Calculated conformers (gas phase, atoms numbered as in the SMILES, hydrogens last, machine-learned potential, ±0.4 kJ/mol)

**CNCC[C@@H]1C[C@@H](C#N)[C@]2(Cl)[C@@H](OC)SN[C@H]2[C@@H]1C**

conformer: shape | energy above the lowest (kJ/mol)
1: C1-N2-C3-C4 -78°; N2-C3-C4-C5 -178°; C3-C4-C5-C6 -133°; C10-C12-O13-C14 -172°; C4 on C5 axial; C8 on C7 equatorial; Cl11 on C10 axial; C12 on C10 equatorial; N16 on C17 equatorial; C19 on C18 equatorial | 0.00
2: C1-N2-C3-C4 67°; N2-C3-C4-C5 -178°; C3-C4-C5-C6 -130°; C10-C12-O13-C14 -172°; C4 on C5 axial; C8 on C7 equatorial; Cl11 on C10 axial; C12 on C10 equatorial; N16 on C17 equatorial; C19 on C18 equatorial | 2.31
3: C1-N2-C3-C4 63°; N2-C3-C4-C5 63°; C3-C4-C5-C6 -95°; C10-C12-O13-C14 100°; C4 on C5 axial; C8 on C7 equatorial; Cl11 on C10 axial; C12 on C10 equatorial; N16 on C17 equatorial; C19 on C18 equatorial | 15.73

**C(=C\C1NCCCN1)/c1ccc2c(c1)CCCC2**

1: C1-C2-C3-N4 111°; C2-C1-C9-C10 -16°; C2 on C3 equatorial | 0.00
2: C1-C2-C3-N4 -20°; C2-C1-C9-C10 -15°; C2 on C3 equatorial | 2.90
3: C1-C2-C3-N4 116°; C2-C1-C9-C10 171°; C2 on C3 equatorial | 11.82
4: C1-C2-C3-N4 115°; C2-C1-C9-C10 10°; C2 on C3 equatorial | 12.11
5: C1-C2-C3-N4 -141°; C2-C1-C9-C10 4°; C2 on C3 equatorial | 13.23

**C=C(CO)c1ccc(F)c(CCN2CC[C@@H]([N+](=O)[O-])OC2)c1N**

1: C1-C2-C3-O4 8°; C2-C3-O4-H28 68°; C1-C2-C5-C6 122°; C8-C10-C11-C12 87°; C10-C11-C12-N13 44° | 0.00
2: C1-C2-C3-O4 -4°; C2-C3-O4-H28 -70°; C1-C2-C5-C6 -87°; C8-C10-C11-C12 90°; C10-C11-C12-N13 59°; hydrogen bond N23-H···N13 2.28 Å | 9.76
3: C1-C2-C3-O4 7°; C2-C3-O4-H28 67°; C1-C2-C5-C6 82°; C8-C10-C11-C12 80°; C10-C11-C12-N13 61°; C12 on N13 axial; N17 on C16 equatorial | 15.28
4: C1-C2-C3-O4 116°; C2-C3-O4-H28 165°; C1-C2-C5-C6 83°; C8-C10-C11-C12 91°; C10-C11-C12-N13 179°; hydrogen bond N23-H···O4 2.12 Å | 17.95
5: C1-C2-C3-O4 -146°; C2-C3-O4-H28 51°; C1-C2-C5-C6 36°; C8-C10-C11-C12 -100°; C10-C11-C12-N13 -174°; hydrogen bond N23-H···O4 2.03 Å | 19.04

**CC(=O)/C=C/c1cccc(-c2cccs2)c1**

1: C1-C2-C4-C5 0°; C4-C5-C6-C7 -5°; C9-C10-C11-C12 25° | 0.00
2: C1-C2-C4-C5 1°; C4-C5-C6-C7 5°; C9-C10-C11-C12 154° | 0.22
3: C1-C2-C4-C5 0°; C4-C5-C6-C7 -169°; C9-C10-C11-C12 156° | 0.28
4: C1-C2-C4-C5 -180°; C4-C5-C6-C7 -180°; C9-C10-C11-C12 29° | 1.11